Calculated vibrations (gas phase, harmonic)

**Fc1ccc(C2=CCC[C@@H]2c2ccncc2)cc1, C16H14FN**

Vibrational wavenumbers, cm⁻¹: 29, 31, 43, 88, 113, 140, 172, 229, 261, 281, 319, 337, 385, 398, 419, 449, 497, 525, 557, 602, 638, 650, 677, 696, 726, 762, 796, 823, 825, 833, 841, 855, 876, 889, 898, 936, 958, 976, 980, 986, 1005, 1007, 1012, 1033, 1049, 1074, 1091, 1107, 1118, 1165, 1181, 1206, 1217, 1242, 1259, 1263, 1271, 1285, 1310, 1317, 1325, 1330, 1342, 1362, 1382, 1442, 1448, 1487, 1504, 1529, 1553, 1607, 1633, 1644, 1656, 1673, 3023, 3046, 3062, 3084, 3116, 3166, 3170, 3184, 3190, 3194, 3196, 3197, 3216, 3218
Zero-point energy: 162.5 kcal/mol
Entropy at 298.15 K (vibrations below 60 cm^-1 counted as 60): 502.2 J/(mol K)
Rotational constants (GHz): 0.652, 0.278, 0.219

**O=C(O)CCC(=O)/N=C/CF, C6H8FNO3**

Vibrational wavenumbers, cm⁻¹: 29, 31, 57, 97, 110, 120, 175, 233, 286, 326, 404, 449, 509, 531, 598, 641, 648, 698, 830, 840, 880, 975, 1006, 1054, 1065, 1086, 1142, 1161, 1182, 1226, 1257, 1265, 1325, 1360, 1397, 1422, 1432, 1461, 1471, 1502, 1729, 1772, 1807, 3058, 3066, 3077, 3092, 3118, 3129, 3135, 3770
Zero-point energy: 90.1 kcal/mol
Entropy at 298.15 K (vibrations below 60 cm^-1 counted as 60): 452.2 J/(mol K)
Rotational constants (GHz): 1.884, 0.554, 0.473

**CC(=O)N[C@@H](N[C@@H]1CCSCS1)c1nc(O)n(C)n1, C10H17N5O2S2**

Vibrational wavenumbers, cm⁻¹: 18, 33, 38, 40, 57, 71, 77, 83, 101, 142, 154, 168, 210, 220, 226, 273, 285, 296, 310, 332, 350, 384, 400, 422, 459, 499, 506, 557, 574, 622, 647, 666, 681, 701, 716, 727, 762, 773, 790, 801, 816, 879, 889, 967, 983, 1005, 1032, 1049, 1057, 1060, 1078, 1104, 1115, 1157, 1161, 1173, 1178, 1182, 1217, 1239, 1256, 1283, 1298, 1312, 1330, 1340, 1345, 1370, 1400, 1407, 1434, 1450, 1461, 1465, 1472, 1479, 1493, 1495, 1508, 1514, 1526, 1561, 1592, 1648, 1738, 2980, 3045, 3050, 3053, 3058, 3067, 3108, 3114, 3130, 3131, 3139, 3147, 3154, 3172, 3487, 3627, 3821
Zero-point energy: 181.5 kcal/mol
Entropy at 298.15 K (vibrations below 60 cm^-1 counted as 60): 621.5 J/(mol K)
Rotational constants (GHz): 0.514, 0.158, 0.139

**CC(=O)N[C@@H]1CCC[C@@H]2S[C@@]3(C(C)C)C[C@@H]3C[C@H]21, C15H25NOS**

Vibrational wavenumbers, cm⁻¹: 36, 45, 48, 61, 76, 84, 118, 169, 194, 227, 235, 243, 259, 275, 302, 317, 330, 343, 347, 366, 380, 424, 430, 441, 454, 469, 493, 514, 539, 581, 628, 634, 651, 755, 807, 813, 831, 860, 881, 889, 922, 927, 938, 949, 962, 969, 987, 1012, 1020, 1039, 1045, 1058, 1062, 1078, 1086, 1115, 1128, 1133, 1144, 1156, 1161, 1171, 1193, 1214, 1239, 1253, 1257, 1266, 1286, 1305, 1320, 1337, 1339, 1342, 1352, 1362, 1370, 1376, 1382, 1393, 1396, 1399, 1408, 1418, 1462, 1479, 1487, 1493, 1494, 1496, 1498, 1502, 1503, 1507, 1517, 1527, 1550, 1742, 3005, 3008, 3019, 3027, 3028, 3030, 3039, 3041, 3055, 3055, 3066, 3076, 3082, 3087, 3099, 3106, 3113, 3123, 3127, 3138, 3139, 3148, 3151, 3244, 3639
Zero-point energy: 239.8 kcal/mol
Entropy at 298.15 K (vibrations below 60 cm^-1 counted as 60): 578.4 J/(mol K)
Rotational constants (GHz): 0.545, 0.273, 0.216

**CC(=O)N[C@@H]1CCC[C@@H]2S[C@@]3(C(C)C)C[C@H]3C[C@@H]21, C15H25NOS**

Vibrational wavenumbers, cm⁻¹: 31, 49, 52, 57, 70, 85, 123, 166, 177, 209, 217, 233, 244, 257, 270, 277, 296, 312, 331, 381, 390, 403, 404, 461, 486, 509, 520, 537, 557, 582, 619, 648, 666, 766, 798, 824, 844, 858, 899, 906, 919, 926, 934, 939, 949, 979, 981, 990, 1007, 1024, 1051, 1056, 1059, 1068, 1096, 1109, 1123, 1134, 1149, 1158, 1171, 1189, 1200, 1227, 1243, 1251, 1261, 1266, 1285, 1292, 1312, 1328, 1338, 1349, 1357, 1368, 1380, 1382, 1386, 1398, 1400, 1411, 1416, 1418, 1436, 1479, 1486, 1490, 1494, 1494, 1496, 1499, 1506, 1507, 1513, 1518, 1544, 1743, 3003, 3019, 3021, 3026, 3028, 3032, 3032, 3042, 3049, 3055, 3058, 3072, 3078, 3083, 3094, 3102, 3107, 3111, 3112, 3123, 3127, 3136, 3152, 3222, 3648
Zero-point energy: 239.5 kcal/mol
Entropy at 298.15 K (vibrations below 60 cm^-1 counted as 60): 583.8 J/(mol K)
Rotational constants (GHz): 0.699, 0.235, 0.205

**CC(=O)N[C@@H]1CCC[C@@H]2S[C@]3(C(C)C)C[C@@H]3C[C@@H]21, C15H25NOS**

Vibrational wavenumbers, cm⁻¹: 34, 43, 49, 64, 69, 84, 122, 162, 180, 194, 219, 236, 263, 265, 277, 291, 301, 323, 342, 352, 375, 392, 425, 443, 470, 498, 516, 546, 566, 590, 610, 643, 663, 765, 811, 830, 843, 853, 904, 906, 914, 929, 934, 941, 956, 974, 980, 1002, 1010, 1016, 1051, 1057, 1059, 1069, 1080, 1106, 1113, 1137, 1152, 1158, 1168, 1191, 1197, 1220, 1237, 1253, 1257, 1264, 1280, 1288, 1304, 1332, 1342, 1348, 1363, 1367, 1373, 1381, 1383, 1399, 1401, 1414, 1416, 1422, 1430, 1480, 1484, 1487, 1492, 1494, 1495, 1498, 1499, 1506, 1508, 1519, 1544, 1739, 3002, 3011, 3028, 3028, 3030, 3034, 3035, 3041, 3046, 3056, 3067, 3073, 3081, 3088, 3092, 3104, 3107, 3108, 3110, 3130, 3136, 3142, 3146, 3225, 3651
Zero-point energy: 239.5 kcal/mol
Entropy at 298.15 K (vibrations below 60 cm^-1 counted as 60): 583.0 J/(mol K)
Rotational constants (GHz): 0.542, 0.284, 0.224